Geometry (calculated, isolated molecules, Å, at the energy minimum)

25
C7H10N2O4S2
H -3.1126 0.8197 0.8253
H 2.3767 -1.8641 1.2211
C -4.2581 1.8130 -0.7164
O -1.8981 1.6466 -0.6205
H -5.1968 1.3270 -0.4563
S 3.3474 0.5853 -0.1245
C -3.1027 0.9633 -0.2573
C 1.3126 -1.7220 1.0712
H -4.2278 2.7894 -0.2384
N 3.7200 -0.4198 -1.3714
C 0.8146 -0.4928 0.4701
O 1.1249 -3.7151 1.9714
H 0.4015 -4.3031 2.1989
S 0.7074 1.8165 -0.6935
C 1.6136 0.5091 -0.0286
H -4.2248 1.9507 -1.7946
C -0.7659 1.0074 -0.2998
H -1.3516 -0.8570 0.6571
H 4.5008 -1.0106 -1.1225
O 3.9076 -0.0283 1.0355
H -3.1098 -0.0172 -0.7381
N 0.4666 -2.6153 1.4229
H 3.8714 0.0860 -2.2324
C -0.5719 -0.1975 0.3159
O 3.6548 1.9290 -0.4952
SMILES: CCOc1cc(/C=N/O)c(S(N)(=O)=O)s1